# Conformers of CC/C=C/C=C\C=C\CCO (calculated, isolated molecules, atoms numbered as in the SMILES, hydrogens last, ±0.004 eV)

conformer	shape	energy above the lowest (eV)
1	C1-C2-C3-C4 -118°; C3-C4-C5-C6 -180°; C5-C6-C7-C8 -180°; C7-C8-C9-C10 -121°; C8-C9-C10-O11 -64°	0.000
2	C1-C2-C3-C4 118°; C3-C4-C5-C6 180°; C5-C6-C7-C8 -180°; C7-C8-C9-C10 111°; C8-C9-C10-O11 62°	0.004
3	C1-C2-C3-C4 -118°; C3-C4-C5-C6 180°; C5-C6-C7-C8 180°; C7-C8-C9-C10 111°; C8-C9-C10-O11 63°	0.005
4	C1-C2-C3-C4 118°; C3-C4-C5-C6 -180°; C5-C6-C7-C8 179°; C7-C8-C9-C10 -117°; C8-C9-C10-O11 -179°	0.008
5	C1-C2-C3-C4 0°; C3-C4-C5-C6 -180°; C5-C6-C7-C8 179°; C7-C8-C9-C10 -116°; C8-C9-C10-O11 -175°	0.009